Bond dissociation enthalpy by substituent (calculated, gas phase, 298.15 K, ±0.6 kcal/mol):

| substituent | molecule | product | bond dissociation enthalpy (kcal/mol) |
| --- | --- | --- | --- |
| cyclopropyl | O=C(OCC1CC1)c1cccc(C2CC2)c1 | O=C(OCC1CC1)c1c[c]cc(C2CC2)c1 + [H] | 111.6 |
| methyl | CCOC(=O)c1cccc(C2CC2)c1 | CCOC(=O)c1c[c]cc(C2CC2)c1 + [H] | 112.5 |
| ethyl | CCCOC(=O)c1cccc(C2CC2)c1 | CCCOC(=O)c1c[c]cc(C2CC2)c1 + [H] | 112.7 |
| hydroxy | O=C(OCO)c1cccc(C2CC2)c1 | O=C(OCO)c1c[c]cc(C2CC2)c1 + [H] | 112.7 |
| isopropyl | CC(C)COC(=O)c1cccc(C2CC2)c1 | CC(C)COC(=O)c1c[c]cc(C2CC2)c1 + [H] | 112.7 |
| tert-butyl | CC(C)(C)COC(=O)c1cccc(C2CC2)c1 | CC(C)(C)COC(=O)c1c[c]cc(C2CC2)c1 + [H] | 112.7 |
| vinyl | C=CCOC(=O)c1cccc(C2CC2)c1 | C=CCOC(=O)c1c[c]cc(C2CC2)c1 + [H] | 112.7 |
| H | COC(=O)c1cccc(C2CC2)c1 | COC(=O)c1c[c]cc(C2CC2)c1 + [H] | 112.8 |
| dimethylamino | CN(C)COC(=O)c1cccc(C2CC2)c1 | CN(C)COC(=O)c1c[c]cc(C2CC2)c1 + [H] | 112.8 |
| amino | NCOC(=O)c1cccc(C2CC2)c1 | NCOC(=O)c1c[c]cc(C2CC2)c1 + [H] | 112.8 |
| aminomethyl | NCCOC(=O)c1cccc(C2CC2)c1 | NCCOC(=O)c1c[c]cc(C2CC2)c1 + [H] | 112.8 |
| methoxy | COCOC(=O)c1cccc(C2CC2)c1 | COCOC(=O)c1c[c]cc(C2CC2)c1 + [H] | 112.8 |
| methylthio | CSCOC(=O)c1cccc(C2CC2)c1 | CSCOC(=O)c1c[c]cc(C2CC2)c1 + [H] | 112.8 |
| formyl | O=CCOC(=O)c1cccc(C2CC2)c1 | O=CCOC(=O)c1c[c]cc(C2CC2)c1 + [H] | 112.8 |
| methoxycarbonyl | COC(=O)COC(=O)c1cccc(C2CC2)c1 | COC(=O)COC(=O)c1c[c]cc(C2CC2)c1 + [H] | 112.8 |
| ethynyl | C#CCOC(=O)c1cccc(C2CC2)c1 | C#CCOC(=O)c1c[c]cc(C2CC2)c1 + [H] | 112.8 |
| trifluoromethyl | O=C(OCC(F)(F)F)c1cccc(C2CC2)c1 | O=C(OCC(F)(F)F)c1c[c]cc(C2CC2)c1 + [H] | 112.8 |
| acetoxy | CC(=O)OCOC(=O)c1cccc(C2CC2)c1 | CC(=O)OCOC(=O)c1c[c]cc(C2CC2)c1 + [H] | 112.9 |
| acetamido | CC(=O)NCOC(=O)c1cccc(C2CC2)c1 | CC(=O)NCOC(=O)c1c[c]cc(C2CC2)c1 + [H] | 112.9 |
| hydroxymethyl | O=C(OCCO)c1cccc(C2CC2)c1 | O=C(OCCO)c1c[c]cc(C2CC2)c1 + [H] | 112.9 |
| mercapto | O=C(OCS)c1cccc(C2CC2)c1 | O=C(OCS)c1c[c]cc(C2CC2)c1 + [H] | 112.9 |
| acetyl | CC(=O)COC(=O)c1cccc(C2CC2)c1 | CC(=O)COC(=O)c1c[c]cc(C2CC2)c1 + [H] | 112.9 |
| carboxy | O=C(O)COC(=O)c1cccc(C2CC2)c1 | O=C(O)COC(=O)c1c[c]cc(C2CC2)c1 + [H] | 112.9 |
| fluoro | O=C(OCF)c1cccc(C2CC2)c1 | O=C(OCF)c1c[c]cc(C2CC2)c1 + [H] | 112.9 |
| chloro | O=C(OCCl)c1cccc(C2CC2)c1 | O=C(OCCl)c1c[c]cc(C2CC2)c1 + [H] | 112.9 |
| bromo | O=C(OCBr)c1cccc(C2CC2)c1 | O=C(OCBr)c1c[c]cc(C2CC2)c1 + [H] | 113.0 |
| carbamoyl | NC(=O)COC(=O)c1cccc(C2CC2)c1 | NC(=O)COC(=O)c1c[c]cc(C2CC2)c1 + [H] | 113.0 |
| methylsulfonyl | CS(=O)(=O)COC(=O)c1cccc(C2CC2)c1 | CS(=O)(=O)COC(=O)c1c[c]cc(C2CC2)c1 + [H] | 113.0 |
| nitro | O=C(OC[N+](=O)[O-])c1cccc(C2CC2)c1 | O=C(OC[N+](=O)[O-])c1c[c]cc(C2CC2)c1 + [H] | 113.1 |
| cyano | N#CCOC(=O)c1cccc(C2CC2)c1 | N#CCOC(=O)c1c[c]cc(C2CC2)c1 + [H] | 113.1 |

| substituent | molecule | product | bond dissociation enthalpy (kcal/mol) |
| --- | --- | --- | --- |
| carbamoyl | NC(=O)c1c[nH]c2cc(C3CC3)ccc12 | NC(=O)c1c[nH]c2cc(C3CC3)c[c]c12 + [H] | 110.7 |
| vinyl | C=Cc1c[nH]c2cc(C3CC3)ccc12 | C=Cc1c[nH]c2cc(C3CC3)c[c]c12 + [H] | 111.6 |
| tert-butyl | CC(C)(C)c1c[nH]c2cc(C3CC3)ccc12 | CC(C)(C)c1c[nH]c2cc(C3CC3)c[c]c12 + [H] | 111.7 |
| isopropyl | CC(C)c1c[nH]c2cc(C3CC3)ccc12 | CC(C)c1c[nH]c2cc(C3CC3)c[c]c12 + [H] | 111.9 |
| acetamido | CC(=O)Nc1c[nH]c2cc(C3CC3)ccc12 | CC(=O)Nc1c[nH]c2cc(C3CC3)c[c]c12 + [H] | 112.2 |
| dimethylamino | CN(C)c1c[nH]c2cc(C3CC3)ccc12 | CN(C)c1c[nH]c2cc(C3CC3)c[c]c12 + [H] | 112.2 |
| phenyl | c1ccc(-c2c[nH]c3cc(C4CC4)ccc23)cc1 | [c]1cc(C2CC2)cc2[nH]cc(-c3ccccc3)c12 + [H] | 112.3 |
| aminomethyl | NCc1c[nH]c2cc(C3CC3)ccc12 | NCc1c[nH]c2cc(C3CC3)c[c]c12 + [H] | 112.3 |
| hydroxy | Oc1c[nH]c2cc(C3CC3)ccc12 | Oc1c[nH]c2cc(C3CC3)c[c]c12 + [H] | 112.4 |
| ethyl | CCc1c[nH]c2cc(C3CC3)ccc12 | CCc1c[nH]c2cc(C3CC3)c[c]c12 + [H] | 112.6 |
| amino | Nc1c[nH]c2cc(C3CC3)ccc12 | Nc1c[nH]c2cc(C3CC3)c[c]c12 + [H] | 112.7 |
| cyclopropyl | c1cc2c(C3CC3)c[nH]c2cc1C1CC1 | [c]1cc(C2CC2)cc2[nH]cc(C3CC3)c12 + [H] | 112.8 |
| methyl | Cc1c[nH]c2cc(C3CC3)ccc12 | Cc1c[nH]c2cc(C3CC3)c[c]c12 + [H] | 112.8 |
| H | c1cc2ccc(C3CC3)cc2[nH]1 | [c]1cc(C2CC2)cc2[nH]ccc12 + [H] | 112.8 |
| acetyl | CC(=O)c1c[nH]c2cc(C3CC3)ccc12 | CC(=O)c1c[nH]c2cc(C3CC3)c[c]c12 + [H] | 113.0 |
| methylthio | CSc1c[nH]c2cc(C3CC3)ccc12 | CSc1c[nH]c2cc(C3CC3)c[c]c12 + [H] | 113.5 |
| hydroxymethyl | OCc1c[nH]c2cc(C3CC3)ccc12 | OCc1c[nH]c2cc(C3CC3)c[c]c12 + [H] | 113.5 |
| acetoxy | CC(=O)Oc1c[nH]c2cc(C3CC3)ccc12 | CC(=O)Oc1c[nH]c2cc(C3CC3)c[c]c12 + [H] | 113.6 |
| ethynyl | C#Cc1c[nH]c2cc(C3CC3)ccc12 | C#Cc1c[nH]c2cc(C3CC3)c[c]c12 + [H] | 113.6 |
| methoxy | COc1c[nH]c2cc(C3CC3)ccc12 | COc1c[nH]c2cc(C3CC3)c[c]c12 + [H] | 113.7 |
| fluoro | Fc1c[nH]c2cc(C3CC3)ccc12 | Fc1c[nH]c2cc(C3CC3)c[c]c12 + [H] | 113.8 |
| mercapto | Sc1c[nH]c2cc(C3CC3)ccc12 | Sc1c[nH]c2cc(C3CC3)c[c]c12 + [H] | 113.9 |
| trifluoromethyl | FC(F)(F)c1c[nH]c2cc(C3CC3)ccc12 | FC(F)(F)c1c[nH]c2cc(C3CC3)c[c]c12 + [H] | 113.9 |
| methoxycarbonyl | COC(=O)c1c[nH]c2cc(C3CC3)ccc12 | COC(=O)c1c[nH]c2cc(C3CC3)c[c]c12 + [H] | 113.9 |
| chloro | Clc1c[nH]c2cc(C3CC3)ccc12 | Clc1c[nH]c2cc(C3CC3)c[c]c12 + [H] | 113.9 |
| bromo | Brc1c[nH]c2cc(C3CC3)ccc12 | Brc1c[nH]c2cc(C3CC3)c[c]c12 + [H] | 114.0 |
| cyano | N#Cc1c[nH]c2cc(C3CC3)ccc12 | N#Cc1c[nH]c2cc(C3CC3)c[c]c12 + [H] | 114.2 |
| formyl | O=Cc1c[nH]c2cc(C3CC3)ccc12 | O=Cc1c[nH]c2cc(C3CC3)c[c]c12 + [H] | 114.3 |
| methylsulfonyl | CS(=O)(=O)c1c[nH]c2cc(C3CC3)ccc12 | CS(=O)(=O)c1c[nH]c2cc(C3CC3)c[c]c12 + [H] | 114.3 |
| carboxy | O=C(O)c1c[nH]c2cc(C3CC3)ccc12 | O=C(O)c1c[nH]c2cc(C3CC3)c[c]c12 + [H] | 114.5 |
| nitro | O=[N+]([O-])c1c[nH]c2cc(C3CC3)ccc12 | O=[N+]([O-])c1c[nH]c2cc(C3CC3)c[c]c12 + [H] | 114.9 |

| substituent | molecule | product | bond dissociation enthalpy (kcal/mol) |
| --- | --- | --- | --- |
| dimethylamino | CN(C)c1ccc([N+](=O)[O-])s1 | CN(C)c1c[c]c([N+](=O)[O-])s1 + [H] | 117.8 |
| aminomethyl | NCc1ccc([N+](=O)[O-])s1 | NCc1c[c]c([N+](=O)[O-])s1 + [H] | 118.0 |
| methoxy | COc1ccc([N+](=O)[O-])s1 | COc1c[c]c([N+](=O)[O-])s1 + [H] | 118.0 |
| amino | Nc1ccc([N+](=O)[O-])s1 | Nc1c[c]c([N+](=O)[O-])s1 + [H] | 118.0 |
| tert-butyl | CC(C)(C)c1ccc([N+](=O)[O-])s1 | CC(C)(C)c1c[c]c([N+](=O)[O-])s1 + [H] | 118.0 |
| benzyl | O=[N+]([O-])c1ccc(Cc2ccccc2)s1 | O=[N+]([O-])c1[c]cc(Cc2ccccc2)s1 + [H] | 118.1 |
| cyclopropyl | O=[N+]([O-])c1ccc(C2CC2)s1 | O=[N+]([O-])c1[c]cc(C2CC2)s1 + [H] | 118.1 |
| methylthio | CSc1ccc([N+](=O)[O-])s1 | CSc1c[c]c([N+](=O)[O-])s1 + [H] | 118.1 |
| isopropyl | CC(C)c1ccc([N+](=O)[O-])s1 | CC(C)c1c[c]c([N+](=O)[O-])s1 + [H] | 118.1 |
| ethyl | CCc1ccc([N+](=O)[O-])s1 | CCc1c[c]c([N+](=O)[O-])s1 + [H] | 118.2 |
| acetoxy | CC(=O)Oc1ccc([N+](=O)[O-])s1 | CC(=O)Oc1c[c]c([N+](=O)[O-])s1 + [H] | 118.2 |
| methyl | Cc1ccc([N+](=O)[O-])s1 | Cc1c[c]c([N+](=O)[O-])s1 + [H] | 118.2 |
| hydroxy | O=[N+]([O-])c1ccc(O)s1 | O=[N+]([O-])c1[c]cc(O)s1 + [H] | 118.2 |
| hydroxymethyl | O=[N+]([O-])c1ccc(CO)s1 | O=[N+]([O-])c1[c]cc(CO)s1 + [H] | 118.2 |
| phenyl | O=[N+]([O-])c1ccc(-c2ccccc2)s1 | O=[N+]([O-])c1[c]cc(-c2ccccc2)s1 + [H] | 118.3 |
| acetyl | CC(=O)c1ccc([N+](=O)[O-])s1 | CC(=O)c1c[c]c([N+](=O)[O-])s1 + [H] | 118.3 |
| mercapto | O=[N+]([O-])c1ccc(S)s1 | O=[N+]([O-])c1[c]cc(S)s1 + [H] | 118.3 |
| acetamido | CC(=O)Nc1ccc([N+](=O)[O-])s1 | CC(=O)Nc1c[c]c([N+](=O)[O-])s1 + [H] | 118.3 |
| carbamoyl | NC(=O)c1ccc([N+](=O)[O-])s1 | NC(=O)c1c[c]c([N+](=O)[O-])s1 + [H] | 118.3 |
| bromo | O=[N+]([O-])c1ccc(Br)s1 | O=[N+]([O-])c1[c]cc(Br)s1 + [H] | 118.3 |
| H | O=[N+]([O-])c1cccs1 (2-nitrothiophene) | O=[N+]([O-])c1[c]ccs1 + [H] | 118.4 |
| vinyl | C=Cc1ccc([N+](=O)[O-])s1 | C=Cc1c[c]c([N+](=O)[O-])s1 + [H] | 118.5 |
| chloro | O=[N+]([O-])c1ccc(Cl)s1 | O=[N+]([O-])c1[c]cc(Cl)s1 + [H] | 118.5 |
| fluoro | O=[N+]([O-])c1ccc(F)s1 | O=[N+]([O-])c1[c]cc(F)s1 + [H] | 118.6 |
| formyl | O=Cc1ccc([N+](=O)[O-])s1 | O=Cc1c[c]c([N+](=O)[O-])s1 + [H] | 118.6 |
| methylsulfonyl | CS(=O)(=O)c1ccc([N+](=O)[O-])s1 | CS(=O)(=O)c1c[c]c([N+](=O)[O-])s1 + [H] | 118.7 |
| ethynyl | C#Cc1ccc([N+](=O)[O-])s1 | C#Cc1c[c]c([N+](=O)[O-])s1 + [H] | 118.7 |
| methoxycarbonyl | COC(=O)c1ccc([N+](=O)[O-])s1 | COC(=O)c1c[c]c([N+](=O)[O-])s1 + [H] | 118.7 |
| carboxy | O=C(O)c1ccc([N+](=O)[O-])s1 | O=C(O)c1c[c]c([N+](=O)[O-])s1 + [H] | 118.8 |
| nitro | O=[N+]([O-])c1ccc([N+](=O)[O-])s1 | O=[N+]([O-])c1[c]cc([N+](=O)[O-])s1 + [H] | 119.0 |
| trifluoromethyl | O=[N+]([O-])c1ccc(C(F)(F)F)s1 | O=[N+]([O-])c1[c]cc(C(F)(F)F)s1 + [H] | 119.1 |
| cyano | N#Cc1ccc([N+](=O)[O-])s1 | N#Cc1c[c]c([N+](=O)[O-])s1 + [H] | 119.3 |